Tautomeric equilibria (calculated, gas phase, 298.15 K, ±0.013 to 0.03 eV)

tautomer A	tautomer B	ΔH (A to B) (eV)	ΔG (A to B) (eV)
c1nncc2c[nH]cc12	c1ncc2c[nH]ncc1-2	0.107	0.093
C=CC1CC(C(C)=O)CCC1=O	C=C(O)C1CC=C(O)C(=CC)C1	0.617	0.644
C=CC1CC(C(C)=O)CCC1=O	C=CC1CC(=C(C)O)CC=C1O	0.854	0.875
C=CC1CC(C(C)=O)CCC1=O	C=C(O)C1CCC(=O)C(=CC)C1	0.306	0.327
C=CC1CC(C(C)=O)CCC1=O	C=CC1=C(O)CCC(C(=C)O)C1	0.654	0.697
O=C(O)C1CCC(=O)C(C(F)(F)F)C1	OC(O)=C1CCC(O)=C(C(F)(F)F)C1	1.379	1.339
O=C(O)C1CCC(=O)C(C(F)(F)F)C1	O=C(O)C1CCC(O)=C(C(F)(F)F)C1	0.283	0.271
O=C(O)C1CCC(=O)C(C(F)(F)F)C1	O=C(O)C1CC=C(O)C(C(F)(F)F)C1	0.366	0.365
O=C(O)C1CCC(=O)C(C(F)(F)F)C1	O=C1CCC(=C(O)O)CC1C(F)(F)F	1.081	1.044
NC1=NOCC1	N=C1CCON1	0.414	0.423
NC1=NOCC1	NC1=CCON1	0.766	0.761